Enthalpies of isomers of C9H6ClNO2 (calculated, isolated molecules, 298.15 K, ±2 kJ/mol)

isomer,ΔH relative to the lowest isomer listed (kJ/mol)
N#Cc1cccc(C(=O)OCCl)c1,0.0
N#CCOC(=O)c1cccc(Cl)c1,17.2
O=[N+]([O-])C=C=Cc1ccc(Cl)cc1,413.1
O=[N+]([O-])CC#Cc1ccc(Cl)cc1,417.4
O=[N+]([O-])[C@H]1C=C1c1ccc(Cl)cc1,447.8
O=[N+]([O-])C#CCc1ccc(Cl)cc1,490.4